Reaction enthalpies from bond strengths, computed (gas phase, 298.15 K, bond dissociation enthalpies in kJ/mol, from a machine-learned potential, ±2 kJ/mol):

NC1SC1(NC(=O)c1cnno1)C(F)F + Cl (hydrogen chloride) → NC1SC1(NC(=O)c1cnno1)C(F)(F)Cl + [H][H] (hydrogen): ΔH 80.1 kJ/mol
  broken: C-H in NC1SC1(NC(=O)c1cnno1)C(F)F 429.1, Cl-H in Cl (hydrogen chloride) 431.1
  formed: C-Cl in NC1SC1(NC(=O)c1cnno1)C(F)(F)Cl 344.7, H-H in [H][H] (hydrogen) 435.4

NCC(=O)c1nnns1 + OO (hydrogen peroxide) → NCO + O=C(O)c1nnns1: ΔH -292.8 kJ/mol
  broken: C-C in NCC(=O)c1nnns1 347.2, O-O in OO (hydrogen peroxide) 209.5
  formed: C-O in NCO 386.6, C-O in O=C(O)c1nnns1 462.9